**Calculated geometry (gas phase, Å, at the energy minimum)**

26
C9H10N6O
C 0.291 -0.979 3.931
N -3.043 0.551 -2.665
H 0.919 -0.788 -2.417
H 0.232 -1.545 4.844
C 0.809 1.412 -0.674
C 1.126 0.151 3.673
C -0.322 0.492 -0.476
N -2.526 0.772 -1.502
N 2.055 1.135 -0.587
H 1.819 0.610 4.356
N -1.202 0.420 -1.584
C -0.658 -0.238 0.600
C -2.095 0.060 -3.512
N 0.374 -0.412 -3.180
H 1.303 1.377 1.833
C -0.908 -0.032 -2.826
H 3.217 -0.254 -0.181
H -2.318 -0.192 -4.532
O 2.260 -0.202 -0.238
H 0.597 2.420 -1.008
H -1.180 -1.950 2.571
C -0.434 -1.210 2.801
N -0.072 -0.271 1.848
H -1.532 -0.869 0.515
H 0.398 -1.018 -3.983
C 0.887 0.562 2.394

Structure: Nc1cnnn1C(/C=N\O)=C/n1cccc1